Calculated positions (Å), relaxed molecules. Atoms in no particular order

H1: at (1.246, -3.395, 0.247)
C2: at (-0.543, 1.331, -0.016)
C3: at (0.827, -0.325, -1.371)
H4: at (2.054, -2.790, -1.290)
H5: at (-1.189, -0.536, -1.584)
H6: at (-1.177, 2.627, 2.852)
H7: at (0.515, 1.814, -1.813)
C8: at (1.556, -2.553, -0.358)
C9: at (-1.809, 1.991, 2.236)
H10: at (1.705, -0.363, -2.004)
C11: at (-1.119, 1.626, 1.002)
H12: at (-2.058, 1.102, 2.813)
C13: at (0.127, 0.982, -1.243)
O14: at (2.133, -1.467, 0.372)
N15: at (-0.428, -0.096, -2.094)
H16: at (0.033, -1.197, 0.469)
H17: at (-2.730, 2.528, 2.019)
C18: at (0.856, -1.276, -0.234)

SMILES: CC#C[C@@H]1N[C@@H]1[C@H]1CO1

C1: at (-2.879, 0.826, -1.247)
H2: at (-1.480, -0.967, -3.095)
P3: at (-1.652, -0.420, -0.713)
H4: at (-2.587, -2.057, -2.233)
H5: at (1.300, -0.612, 3.651)
H6: at (-0.013, 0.786, -2.064)
H7: at (-0.848, -2.268, -2.065)
H8: at (-3.865, 0.367, -1.298)
H9: at (2.353, 1.334, -0.358)
H10: at (1.257, -1.130, -1.123)
C11: at (-1.637, -1.526, -2.172)
C12: at (1.740, 0.351, 3.398)
C13: at (-0.103, 0.537, -1.004)
S14: at (0.935, 0.958, 1.920)
H15: at (2.303, -0.831, 1.107)
O16: at (1.789, 2.053, 1.365)
C17: at (1.183, -0.180, -0.587)
H18: at (1.567, 1.073, 4.191)
H19: at (-0.472, -1.370, 1.056)
O20: at (0.436, -1.569, 1.340)
H21: at (2.804, 0.262, 3.189)
H22: at (-0.185, 1.481, -0.459)
H23: at (-2.625, 1.237, -2.226)
C24: at (1.273, -0.539, 0.903)
H25: at (-2.916, 1.635, -0.519)
O26: at (2.320, 0.570, -0.955)

SMILES: CP(C)C[C@@H](O)[C@H](O)[S@@](C)=O

O1: at (-0.486, -2.907, 3.273)
H2: at (0.262, 2.508, -3.889)
H3: at (-0.340, -2.729, -0.618)
H4: at (-1.617, -1.926, 4.984)
C5: at (1.026, 1.792, -3.604)
C6: at (0.190, -0.588, -0.287)
O7: at (2.372, 1.009, -1.534)
H8: at (0.041, 0.065, 2.685)
H9: at (-1.737, -1.684, -0.091)
C10: at (-0.825, -1.755, 3.301)
O11: at (1.793, 3.416, -1.736)
C12: at (-0.088, 1.804, -1.080)
H13: at (1.019, -1.877, 1.278)
H14: at (1.942, 1.972, -4.165)
C15: at (-0.562, -0.726, 2.234)
C16: at (-0.666, -1.830, -0.118)
C17: at (-0.491, 0.699, -0.437)
C18: at (0.122, -1.325, 1.039)
H19: at (0.685, 0.770, -3.743)
H20: at (-1.520, -0.270, 1.980)
H21: at (-1.470, 0.772, 0.029)
H22: at (-0.707, 2.690, -1.110)
O23: at (-1.503, -1.217, 4.338)
H24: at (1.118, -0.699, -0.823)
S25: at (1.442, 2.037, -1.904)

SMILES: CS(=O)(=O)/C=C\[C@@H]1C[C@@H]1CC(=O)O